**Acidities of C#CC1CCCC1c1ccccc1 (computed, isolated molecules, 298.15 K, from a machine-learned potential, ±0.02 eV)**

| ion formed | atom | deprotonation enthalpy (eV) |
| --- | --- | --- |
| [C-]#CC1CCCC1c1ccccc1 | C | 16.322 |